**Effects of one substituent, calculated (isolated molecules, 298.15 K, machine-learned potential, ±0.02 eV)**

**Bond dissociation enthalpy**

substituent: molecule, product, bond dissociation enthalpy (eV)
- amino: NC(O)C(=O)OCC1CC1, N[CH]C(=O)OCC1CC1 + [OH], 3.493
- phenyl: O=C(OCC1CC1)C(O)c1ccccc1, O=C([CH]c1ccccc1)OCC1CC1 + [OH], 3.494
- mercapto: O=C(OCC1CC1)C(O)S, O=C([CH]S)OCC1CC1 + [OH], 3.503
- hydroxy: O=C(OCC1CC1)C(O)O, O=C([CH]O)OCC1CC1 + [OH], 3.673
- formyl: O=CC(O)C(=O)OCC1CC1, O=C[CH]C(=O)OCC1CC1 + [OH], 3.696
- carboxy: O=C(O)C(O)C(=O)OCC1CC1, O=C(O)[CH]C(=O)OCC1CC1 + [OH], 3.766
- cyclopropyl: O=C(OCC1CC1)C(O)C1CC1, O=C([CH]C1CC1)OCC1CC1 + [OH], 3.791
- acetyl: CC(=O)C(O)C(=O)OCC1CC1, CC(=O)[CH]C(=O)OCC1CC1 + [OH], 3.796
- carbamoyl: NC(=O)C(O)C(=O)OCC1CC1, NC(=O)[CH]C(=O)OCC1CC1 + [OH], 3.800
- methoxy: COC(O)C(=O)OCC1CC1, CO[CH]C(=O)OCC1CC1 + [OH], 3.948
- tert-butyl: CC(C)(C)C(O)C(=O)OCC1CC1, CC(C)(C)[CH]C(=O)OCC1CC1 + [OH], 3.955
- H: O=C(CO)OCC1CC1, [CH2]C(=O)OCC1CC1 + [OH], 3.955
- chloro: O=C(OCC1CC1)C(O)Cl, O=C([CH]Cl)OCC1CC1 + [OH], 3.968
- isopropyl: CC(C)C(O)C(=O)OCC1CC1, CC(C)[CH]C(=O)OCC1CC1 + [OH], 3.968
- benzyl: O=C(OCC1CC1)C(O)Cc1ccccc1, O=C([CH]Cc1ccccc1)OCC1CC1 + [OH], 3.974
- aminomethyl: NCC(O)C(=O)OCC1CC1, NC[CH]C(=O)OCC1CC1 + [OH], 4.000
- acetoxy: CC(=O)OC(O)C(=O)OCC1CC1, CC(=O)O[CH]C(=O)OCC1CC1 + [OH], 4.058
- trifluoromethyl: O=C(OCC1CC1)C(O)C(F)(F)F, O=C([CH]C(F)(F)F)OCC1CC1 + [OH], 4.077
- methylsulfonyl: CS(=O)(=O)C(O)C(=O)OCC1CC1, CS(=O)(=O)[CH]C(=O)OCC1CC1 + [OH], 4.091
- nitro: O=C(OCC1CC1)C(O)[N+](=O)[O-], O=C([CH][N+](=O)[O-])OCC1CC1 + [OH], 4.224

substituent: molecule, product, bond dissociation enthalpy (eV)
- chloro: CC(=O)OC1CN(Cl)CCO1, CC(=O)O[C]1CN(Cl)CCO1 + [H], 4.225
- hydroxy: CC(=O)OC1CN(O)CCO1, CC(=O)O[C]1CN(O)CCO1 + [H], 4.227
- aminomethyl: CC(=O)OC1CN(CN)CCO1, CC(=O)O[C]1CN(CN)CCO1 + [H], 4.271
- amino: CC(=O)OC1CN(N)CCO1, CC(=O)O[C]1CN(N)CCO1 + [H], 4.276
- mercapto: CC(=O)OC1CN(S)CCO1, CC(=O)O[C]1CN(S)CCO1 + [H], 4.284
- nitro: CC(=O)OC1CN([N+](=O)[O-])CCO1, CC(=O)O[C]1CN([N+](=O)[O-])CCO1 + [H], 4.285
- hydroxymethyl: CC(=O)OC1CN(CO)CCO1, CC(=O)O[C]1CN(CO)CCO1 + [H], 4.292
- methylthio: CSN1CCOC(OC(C)=O)C1, CSN1CCO[C](OC(C)=O)C1 + [H], 4.294
- ethyl: CCN1CCOC(OC(C)=O)C1, CCN1CCO[C](OC(C)=O)C1 + [H], 4.298
- cyclopropyl: CC(=O)OC1CN(C2CC2)CCO1, CC(=O)O[C]1CN(C2CC2)CCO1 + [H], 4.299
- tert-butyl: CC(=O)OC1CN(C(C)(C)C)CCO1, CC(=O)O[C]1CN(C(C)(C)C)CCO1 + [H], 4.300
- isopropyl: CC(=O)OC1CN(C(C)C)CCO1, CC(=O)O[C]1CN(C(C)C)CCO1 + [H], 4.302
- phenyl: CC(=O)OC1CN(c2ccccc2)CCO1, CC(=O)O[C]1CN(c2ccccc2)CCO1 + [H], 4.303
- acetamido: CC(=O)NN1CCOC(OC(C)=O)C1, CC(=O)NN1CCO[C](OC(C)=O)C1 + [H], 4.304
- ethynyl: C#CN1CCOC(OC(C)=O)C1, C#CN1CCO[C](OC(C)=O)C1 + [H], 4.308
- carbamoyl: CC(=O)OC1CN(C(N)=O)CCO1, CC(=O)O[C]1CN(C(N)=O)CCO1 + [H], 4.343
- methoxycarbonyl: COC(=O)N1CCOC(OC(C)=O)C1, COC(=O)N1CCO[C](OC(C)=O)C1 + [H], 4.350
- carboxy: CC(=O)OC1CN(C(=O)O)CCO1, CC(=O)O[C]1CN(C(=O)O)CCO1 + [H], 4.352
- acetyl: CC(=O)OC1CN(C(C)=O)CCO1, CC(=O)O[C]1CN(C(C)=O)CCO1 + [H], 4.363
- cyano: CC(=O)OC1CN(C#N)CCO1, CC(=O)O[C]1CN(C#N)CCO1 + [H], 4.367

**Proton affinity**

substituent: molecule, product, proton affinity (eV)
- nitro: CC(=O)c1ncccc1[N+](=O)[O-], CC(=O)c1[nH+]cccc1[N+](=O)[O-], 9.133
- trifluoromethyl: CC(=O)c1ncccc1C(F)(F)F, CC(=O)c1[nH+]cccc1C(F)(F)F, 9.340
- carboxy: CC(=O)c1ncccc1C(=O)O, CC(=O)c1[nH+]cccc1C(=O)O, 9.444
- acetyl: CC(=O)c1cccnc1C(C)=O, CC(=O)c1ccc[nH+]c1C(C)=O, 9.482
- carbamoyl: CC(=O)c1ncccc1C(N)=O, CC(=O)c1[nH+]cccc1C(N)=O, 9.527
- fluoro: CC(=O)c1ncccc1F, CC(=O)c1[nH+]cccc1F, 9.555
- H: CC(=O)c1ccccn1 (2-acetylpyridine), CC(=O)c1cccc[nH+]1, 9.629
- tert-butyl: CC(=O)c1ncccc1C(C)(C)C, CC(=O)c1[nH+]cccc1C(C)(C)C, 9.645
- dimethylphosphino: CC(=O)c1ncccc1P(C)C, CC(=O)c1[nH+]cccc1P(C)C, 9.717
- vinyl: C=Cc1cccnc1C(C)=O, C=Cc1ccc[nH+]c1C(C)=O, 9.719